# Calculated electron affinities of radicals (gas phase, 298.15 K, ±2 kJ/mol)

radical: anion | electron affinity (kJ/mol)
[NH]C1CCCC(Br)C1: [NH-]C1CCCC(Br)C1 | 120.4
NC1CCC[C](C=O)C1: NC1CCC[C-](C=O)C1 | 167.9
NC1CCCC(C[O])C1: NC1CCCC(C[O-])C1 | 189.5